**Calculated conformers of Fc1ccc([C@H](Br)CCC(F)(F)F)cc1 (isolated molecules, atoms numbered as in the SMILES, hydrogens last, machine-learned potential, ±0.1 kcal/mol)**

conformer	shape	energy above the lowest (kcal/mol)
1	C4-C5-C6-Br7 -114°; C5-C6-C8-C9 -174°; C6-C8-C9-C10 175°; C8-C9-C10-F11 -61°	0.00
2	C4-C5-C6-Br7 -110°; C5-C6-C8-C9 -60°; C6-C8-C9-C10 -179°; C8-C9-C10-F11 60°	0.08
3	C4-C5-C6-Br7 -114°; C5-C6-C8-C9 -57°; C6-C8-C9-C10 -68°; C8-C9-C10-F11 70°	0.22
4	C4-C5-C6-Br7 65°; C5-C6-C8-C9 -177°; C6-C8-C9-C10 71°; C8-C9-C10-F11 175°	0.41
5	C4-C5-C6-Br7 42°; C5-C6-C8-C9 60°; C6-C8-C9-C10 177°; C8-C9-C10-F11 179°	0.79